Effects of one substituent (calculated, isolated molecules, 298.15 K, machine-learned potential, ±0.02 eV)

Bond dissociation enthalpy:

{"substituent": "bromo", "molecule": "C#CCCCCBr", "product": "C#CCC[CH]CBr + [H]", "bond_dissociation_enthalpy_ev": 4.198}
{"substituent": "hydroxymethyl", "molecule": "C#CCCCCCO", "product": "C#CCC[CH]CCO + [H]", "bond_dissociation_enthalpy_ev": 4.206}
{"substituent": "methylthio", "molecule": "C#CCCCCSC", "product": "C#CCC[CH]CSC + [H]", "bond_dissociation_enthalpy_ev": 4.237}
{"substituent": "mercapto", "molecule": "C#CCCCCS", "product": "C#CCC[CH]CS + [H]", "bond_dissociation_enthalpy_ev": 4.251}
{"substituent": "tert-butyl", "molecule": "C#CCCCCC(C)(C)C", "product": "C#CCC[CH]CC(C)(C)C + [H]", "bond_dissociation_enthalpy_ev": 4.252}
{"substituent": "benzyl", "molecule": "C#CCCCCCc1ccccc1", "product": "C#CCC[CH]CCc1ccccc1 + [H]", "bond_dissociation_enthalpy_ev": 4.269}
{"substituent": "acetamido", "molecule": "C#CCCCCNC(C)=O", "product": "C#CCC[CH]CNC(C)=O + [H]", "bond_dissociation_enthalpy_ev": 4.274}
{"substituent": "dimethylamino", "molecule": "C#CCCCCN(C)C", "product": "C#CCC[CH]CN(C)C + [H]", "bond_dissociation_enthalpy_ev": 4.275}
{"substituent": "methylsulfonyl", "molecule": "C#CCCCCS(C)(=O)=O", "product": "C#CCC[CH]CS(C)(=O)=O + [H]", "bond_dissociation_enthalpy_ev": 4.275}
{"substituent": "isopropyl", "molecule": "C#CCCCCC(C)C", "product": "C#CCC[CH]CC(C)C + [H]", "bond_dissociation_enthalpy_ev": 4.280}
{"substituent": "chloro", "molecule": "C#CCCCCCl", "product": "C#CCC[CH]CCl + [H]", "bond_dissociation_enthalpy_ev": 4.282}
{"substituent": "H", "molecule": "C#CCCCC", "product": "C#CCC[CH]C + [H]", "bond_dissociation_enthalpy_ev": 4.286}
{"substituent": "aminomethyl", "molecule": "C#CCCCCCN", "product": "C#CCC[CH]CCN + [H]", "bond_dissociation_enthalpy_ev": 4.294}
{"substituent": "methyl", "molecule": "C#CCCCCC", "product": "C#CCC[CH]CC + [H]", "bond_dissociation_enthalpy_ev": 4.298}
{"substituent": "cyclopropyl", "molecule": "C#CCCCCC1CC1", "product": "C#CCC[CH]CC1CC1 + [H]", "bond_dissociation_enthalpy_ev": 4.299}
{"substituent": "ethyl", "molecule": "C#CCCCCCC", "product": "C#CCC[CH]CCC + [H]", "bond_dissociation_enthalpy_ev": 4.299}
{"substituent": "acetyl", "molecule": "C#CCCCCC(C)=O", "product": "C#CCC[CH]CC(C)=O + [H]", "bond_dissociation_enthalpy_ev": 4.305}
{"substituent": "amino", "molecule": "C#CCCCCN", "product": "C#CCC[CH]CN + [H]", "bond_dissociation_enthalpy_ev": 4.306}
{"substituent": "phenyl", "molecule": "C#CCCCCc1ccccc1", "product": "C#CCC[CH]Cc1ccccc1 + [H]", "bond_dissociation_enthalpy_ev": 4.313}
{"substituent": "carbamoyl", "molecule": "C#CCCCCC(N)=O", "product": "C#CCC[CH]CC(N)=O + [H]", "bond_dissociation_enthalpy_ev": 4.314}
{"substituent": "acetoxy", "molecule": "C#CCCCCOC(C)=O", "product": "C#CCC[CH]COC(C)=O + [H]", "bond_dissociation_enthalpy_ev": 4.314}
{"substituent": "vinyl", "molecule": "C#CCCCCC=C", "product": "C#CCC[CH]CC=C + [H]", "bond_dissociation_enthalpy_ev": 4.318}
{"substituent": "formyl", "molecule": "C#CCCCCC=O", "product": "C#CCC[CH]CC=O + [H]", "bond_dissociation_enthalpy_ev": 4.328}
{"substituent": "trifluoromethyl", "molecule": "C#CCCCCC(F)(F)F", "product": "C#CCC[CH]CC(F)(F)F + [H]", "bond_dissociation_enthalpy_ev": 4.332}
{"substituent": "hydroxy", "molecule": "C#CCCCCO", "product": "C#CCC[CH]CO + [H]", "bond_dissociation_enthalpy_ev": 4.333}
{"substituent": "methoxycarbonyl", "molecule": "C#CCCCCC(=O)OC", "product": "C#CCC[CH]CC(=O)OC + [H]", "bond_dissociation_enthalpy_ev": 4.339}
{"substituent": "ethynyl", "molecule": "C#CCCCCC#C", "product": "C#CC[CH]CCC#C + [H]", "bond_dissociation_enthalpy_ev": 4.347}
{"substituent": "nitro", "molecule": "C#CCCCC[N+](=O)[O-]", "product": "C#CCC[CH]C[N+](=O)[O-] + [H]", "bond_dissociation_enthalpy_ev": 4.348}
{"substituent": "methoxy", "molecule": "C#CCCCCOC", "product": "C#CCC[CH]COC + [H]", "bond_dissociation_enthalpy_ev": 4.350}
{"substituent": "fluoro", "molecule": "C#CCCCCF", "product": "C#CCC[CH]CF + [H]", "bond_dissociation_enthalpy_ev": 4.352}
{"substituent": "cyano", "molecule": "C#CCCCCC#N", "product": "C#CCC[CH]CC#N + [H]", "bond_dissociation_enthalpy_ev": 4.359}
{"substituent": "carboxy", "molecule": "C#CCCCCC(=O)O", "product": "C#CCC[CH]CC(=O)O + [H]", "bond_dissociation_enthalpy_ev": 4.360}

Proton affinity:

{"substituent": "nitro", "molecule": "CC(C)(C)c1cc([N+](=O)[O-])n[nH]1", "product": "CC(C)(C)c1cc([N+](=O)[O-])[nH+][nH]1", "proton_affinity_ev": 8.967}
{"substituent": "cyano", "molecule": "CC(C)(C)c1cc(C#N)n[nH]1", "product": "CC(C)(C)c1cc(C#N)[nH+][nH]1", "proton_affinity_ev": 8.986}
{"substituent": "trifluoromethyl", "molecule": "CC(C)(C)c1cc(C(F)(F)F)n[nH]1", "product": "CC(C)(C)c1cc(C(F)(F)F)[nH+][nH]1", "proton_affinity_ev": 9.162}
{"substituent": "methylsulfonyl", "molecule": "CC(C)(C)c1cc(S(C)(=O)=O)n[nH]1", "product": "CC(C)(C)c1cc(S(C)(=O)=O)[nH+][nH]1", "proton_affinity_ev": 9.271}
{"substituent": "fluoro", "molecule": "CC(C)(C)c1cc(F)n[nH]1", "product": "CC(C)(C)c1cc(F)[nH+][nH]1", "proton_affinity_ev": 9.273}
{"substituent": "formyl", "molecule": "CC(C)(C)c1cc(C=O)n[nH]1", "product": "CC(C)(C)c1cc(C=O)[nH+][nH]1", "proton_affinity_ev": 9.317}
{"substituent": "chloro", "molecule": "CC(C)(C)c1cc(Cl)n[nH]1", "product": "CC(C)(C)c1cc(Cl)[nH+][nH]1", "proton_affinity_ev": 9.388}
{"substituent": "carboxy", "molecule": "CC(C)(C)c1cc(C(=O)O)n[nH]1", "product": "CC(C)(C)c1cc(C(=O)O)[nH+][nH]1", "proton_affinity_ev": 9.418}
{"substituent": "bromo", "molecule": "CC(C)(C)c1cc(Br)n[nH]1", "product": "CC(C)(C)c1cc(Br)[nH+][nH]1", "proton_affinity_ev": 9.426}
{"substituent": "carbamoyl", "molecule": "CC(C)(C)c1cc(C(N)=O)n[nH]1", "product": "CC(C)(C)c1cc(C(N)=O)[nH+][nH]1", "proton_affinity_ev": 9.472}
{"substituent": "acetyl", "molecule": "CC(=O)c1cc(C(C)(C)C)[nH]n1", "product": "CC(=O)c1cc(C(C)(C)C)[nH][nH+]1", "proton_affinity_ev": 9.494}
{"substituent": "mercapto", "molecule": "CC(C)(C)c1cc(S)n[nH]1", "product": "CC(C)(C)c1cc(S)[nH+][nH]1", "proton_affinity_ev": 9.573}
{"substituent": "ethynyl", "molecule": "C#Cc1cc(C(C)(C)C)[nH]n1", "product": "C#Cc1cc(C(C)(C)C)[nH][nH+]1", "proton_affinity_ev": 9.575}
{"substituent": "hydroxy", "molecule": "CC(C)(C)c1cc(O)n[nH]1", "product": "CC(C)(C)c1cc(O)[nH+][nH]1", "proton_affinity_ev": 9.596}
{"substituent": "methoxycarbonyl", "molecule": "COC(=O)c1cc(C(C)(C)C)[nH]n1", "product": "COC(=O)c1cc(C(C)(C)C)[nH][nH+]1", "proton_affinity_ev": 9.606}
{"substituent": "H", "molecule": "CC(C)(C)c1ccn[nH]1", "product": "CC(C)(C)c1cc[nH+][nH]1", "proton_affinity_ev": 9.623}
{"substituent": "vinyl", "molecule": "C=Cc1cc(C(C)(C)C)[nH]n1", "product": "C=Cc1cc(C(C)(C)C)[nH][nH+]1", "proton_affinity_ev": 9.720}
{"substituent": "methylthio", "molecule": "CSc1cc(C(C)(C)C)[nH]n1", "product": "CSc1cc(C(C)(C)C)[nH][nH+]1", "proton_affinity_ev": 9.726}
{"substituent": "methoxy", "molecule": "COc1cc(C(C)(C)C)[nH]n1", "product": "COc1cc(C(C)(C)C)[nH][nH+]1", "proton_affinity_ev": 9.759}
{"substituent": "phenyl", "molecule": "CC(C)(C)c1cc(-c2ccccc2)n[nH]1", "product": "CC(C)(C)c1cc(-c2ccccc2)[nH+][nH]1", "proton_affinity_ev": 9.797}
{"substituent": "acetoxy", "molecule": "CC(=O)Oc1cc(C(C)(C)C)[nH]n1", "product": "CC(=O)Oc1cc(C(C)(C)C)[nH][nH+]1", "proton_affinity_ev": 9.799}
{"substituent": "ethyl", "molecule": "CCc1cc(C(C)(C)C)[nH]n1", "product": "CCc1cc(C(C)(C)C)[nH][nH+]1", "proton_affinity_ev": 9.838}
{"substituent": "hydroxymethyl", "molecule": "CC(C)(C)c1cc(CO)n[nH]1", "product": "CC(C)(C)c1cc(CO)[nH+][nH]1", "proton_affinity_ev": 9.846}
{"substituent": "isopropyl", "molecule": "CC(C)c1cc(C(C)(C)C)[nH]n1", "product": "CC(C)c1cc(C(C)(C)C)[nH][nH+]1", "proton_affinity_ev": 9.863}
{"substituent": "amino", "molecule": "CC(C)(C)c1cc(N)n[nH]1", "product": "CC(C)(C)c1cc(N)[nH+][nH]1", "proton_affinity_ev": 9.874}
{"substituent": "cyclopropyl", "molecule": "CC(C)(C)c1cc(C2CC2)n[nH]1", "product": "CC(C)(C)c1cc(C2CC2)[nH+][nH]1", "proton_affinity_ev": 9.887}
{"substituent": "benzyl", "molecule": "CC(C)(C)c1cc(Cc2ccccc2)n[nH]1", "product": "CC(C)(C)c1cc(Cc2ccccc2)[nH+][nH]1", "proton_affinity_ev": 9.967}
{"substituent": "acetamido", "molecule": "CC(=O)Nc1cc(C(C)(C)C)[nH]n1", "product": "CC(=O)Nc1cc(C(C)(C)C)[nH][nH+]1", "proton_affinity_ev": 9.968}
{"substituent": "aminomethyl", "molecule": "CC(C)(C)c1cc(CN)n[nH]1", "product": "CC(C)(C)c1cc(CN)[nH+][nH]1", "proton_affinity_ev": 10.030}

{"substituent": "cyano", "molecule": "N#CC=N", "product": "N#CC=[NH2+]", "proton_affinity_ev": 8.251}
{"substituent": "fluoro", "molecule": "N=CF", "product": "[NH2+]=CF", "proton_affinity_ev": 8.490}
{"substituent": "chloro", "molecule": "N=CCl", "product": "[NH2+]=CCl", "proton_affinity_ev": 8.667}
{"substituent": "bromo", "molecule": "N=CBr", "product": "[NH2+]=CBr", "proton_affinity_ev": 8.698}
{"substituent": "formyl", "molecule": "N=CC=O", "product": "[NH2+]=CC=O", "proton_affinity_ev": 8.699}
{"substituent": "difluoromethyl", "molecule": "N=CC(F)F", "product": "[NH2+]=CC(F)F", "proton_affinity_ev": 8.713}
{"substituent": "carboxy", "molecule": "N=CC(=O)O", "product": "[NH2+]=CC(=O)O", "proton_affinity_ev": 8.768}
{"substituent": "trifluoromethoxy", "molecule": "N=COC(F)(F)F", "product": "[NH2+]=COC(F)(F)F", "proton_affinity_ev": 8.772}
{"substituent": "cyanomethyl", "molecule": "N#CCC=N", "product": "N#CCC=[NH2+]", "proton_affinity_ev": 8.941}
{"substituent": "acetyl", "molecule": "CC(=O)C=N", "product": "CC(=O)C=[NH2+]", "proton_affinity_ev": 8.971}
{"substituent": "carbamoyl", "molecule": "N=CC(N)=O", "product": "NC(=O)C=[NH2+]", "proton_affinity_ev": 8.986}
{"substituent": "ethynyl", "molecule": "C#CC=N", "product": "C#CC=[NH2+]", "proton_affinity_ev": 9.143}
{"substituent": "4-nitrophenyl", "molecule": "N=Cc1ccc([N+](=O)[O-])cc1", "product": "[NH2+]=Cc1ccc([N+](=O)[O-])cc1", "proton_affinity_ev": 9.237}
{"substituent": "mercapto", "molecule": "N=CS", "product": "[NH2+]=CS", "proton_affinity_ev": 9.246}
{"substituent": "4-pyridyl", "molecule": "N=Cc1ccncc1", "product": "[NH2+]=Cc1ccncc1", "proton_affinity_ev": 9.290}
{"substituent": "oxiranyl", "molecule": "N=CC1CO1", "product": "[NH2+]=CC1CO1", "proton_affinity_ev": 9.339}
{"substituent": "acetoxy", "molecule": "CC(=O)OC=N", "product": "CC(=O)OC=[NH2+]", "proton_affinity_ev": 9.353}
{"substituent": "dihydroxyboryl", "molecule": "N=CB(O)O", "product": "[NH2+]=CB(O)O", "proton_affinity_ev": 9.357}
{"substituent": "4-(trifluoromethyl)phenyl", "molecule": "N=Cc1ccc(C(F)(F)F)cc1", "product": "[NH2+]=Cc1ccc(C(F)(F)F)cc1", "proton_affinity_ev": 9.393}
{"substituent": "propargyl", "molecule": "C#CCC=N", "product": "C#CCC=[NH2+]", "proton_affinity_ev": 9.421}
{"substituent": "methyl", "molecule": "CC=N", "product": "CC=[NH2+]", "proton_affinity_ev": 9.421}
{"substituent": "propynyl", "molecule": "CC#CC=N", "product": "CC#CC=[NH2+]", "proton_affinity_ev": 9.509}
{"substituent": "ethyl", "molecule": "CCC=N", "product": "CCC=[NH2+]", "proton_affinity_ev": 9.547}
{"substituent": "isopropyl", "molecule": "CC(C)C=N", "product": "CC(C)C=[NH2+]", "proton_affinity_ev": 9.549}
{"substituent": "allyl", "molecule": "C=CCC=N", "product": "C=CCC=[NH2+]", "proton_affinity_ev": 9.563}
{"substituent": "methylthio", "molecule": "CSC=N", "product": "CSC=[NH2+]", "proton_affinity_ev": 9.577}
{"substituent": "phenoxy", "molecule": "N=COc1ccccc1", "product": "[NH2+]=COc1ccccc1", "proton_affinity_ev": 9.587}
{"substituent": "4-chlorophenyl", "molecule": "N=Cc1ccc(Cl)cc1", "product": "[NH2+]=Cc1ccc(Cl)cc1", "proton_affinity_ev": 9.605}
{"substituent": "methoxymethyl", "molecule": "COCC=N", "product": "COCC=[NH2+]", "proton_affinity_ev": 9.607}
{"substituent": "cyclobutyl", "molecule": "N=CC1CCC1", "product": "[NH2+]=CC1CCC1", "proton_affinity_ev": 9.609}
{"substituent": "4-fluorophenyl", "molecule": "N=Cc1ccc(F)cc1", "product": "[NH2+]=Cc1ccc(F)cc1", "proton_affinity_ev": 9.616}
{"substituent": "2-hydroxyethyl", "molecule": "N=CCCO", "product": "[NH2+]=CCCO", "proton_affinity_ev": 9.630}
{"substituent": "dimethylphosphino", "molecule": "CP(C)C=N", "product": "CP(C)C=[NH2+]", "proton_affinity_ev": 9.680}
{"substituent": "benzyl", "molecule": "N=CCc1ccccc1", "product": "[NH2+]=CCc1ccccc1", "proton_affinity_ev": 9.698}
{"substituent": "phenyl", "molecule": "N=Cc1ccccc1", "product": "[NH2+]=Cc1ccccc1", "proton_affinity_ev": 9.703}
{"substituent": "cyclopropyl", "molecule": "N=CC1CC1", "product": "[NH2+]=CC1CC1", "proton_affinity_ev": 9.726}
{"substituent": "aminomethyl", "molecule": "N=CCN", "product": "NCC=[NH2+]", "proton_affinity_ev": 9.730}
{"substituent": "2-thienyl", "molecule": "N=Cc1cccs1", "product": "[NH2+]=Cc1cccs1", "proton_affinity_ev": 9.747}
{"substituent": "amino", "molecule": "N=CN", "product": "NC=[NH2+]", "proton_affinity_ev": 9.822}
{"substituent": "4-aminophenyl", "molecule": "N=Cc1ccc(N)cc1", "product": "Nc1ccc(C=[NH2+])cc1", "proton_affinity_ev": 10.233}